# Computed effects of one substituent (isolated molecules)

## Length of the N:O bond

substituent,molecule,length of the N:O bond (Å)
carboxy,CC(C)c1cc(C(=O)O)no1,1.378
nitro,CC(C)c1cc([N+](=O)[O-])no1,1.379
cyano,CC(C)c1cc(C#N)no1,1.380
formyl,CC(C)c1cc(C=O)no1,1.380
trifluoromethyl,CC(C)c1cc(C(F)(F)F)no1,1.383
acetyl,CC(=O)c1cc(C(C)C)on1,1.384
carbamoyl,CC(C)c1cc(C(N)=O)no1,1.384
methoxycarbonyl,COC(=O)c1cc(C(C)C)on1,1.384
ethynyl,C#Cc1cc(C(C)C)on1,1.387
methylsulfonyl,CC(C)c1cc(S(C)(=O)=O)no1,1.388
acetoxy,CC(=O)Oc1cc(C(C)C)on1,1.391
phenyl,CC(C)c1cc(-c2ccccc2)no1,1.391
vinyl,C=Cc1cc(C(C)C)on1,1.392
acetamido,CC(=O)Nc1cc(C(C)C)on1,1.393
hydroxymethyl,CC(C)c1cc(CO)no1,1.393
chloro,CC(C)c1cc(Cl)no1,1.395
fluoro,CC(C)c1cc(F)no1,1.395
H,CC(C)c1ccno1,1.395
aminomethyl,CC(C)c1cc(CN)no1,1.396
cyclopropyl,CC(C)c1cc(C2CC2)no1,1.397
benzyl,CC(C)c1cc(Cc2ccccc2)no1,1.397
bromo,CC(C)c1cc(Br)no1,1.398
ethyl,CCc1cc(C(C)C)on1,1.398
methyl,Cc1cc(C(C)C)on1,1.399
tert-butyl,CC(C)c1cc(C(C)(C)C)no1,1.399
isopropyl,CC(C)c1cc(C(C)C)on1,1.400
hydroxy,CC(C)c1cc(O)no1,1.401
mercapto,CC(C)c1cc(S)no1,1.402
methoxy,COc1cc(C(C)C)on1,1.403
methylthio,CSc1cc(C(C)C)on1,1.403
amino,CC(C)c1cc(N)no1,1.405
dimethylamino,CC(C)c1cc(N(C)C)no1,1.405

## Length of the O-O bond

substituent,molecule,length of the O-O bond (Å)
2-furyl,COOCc1ccco1,1.452
methoxy,COCOOC,1.452
phenoxy,COOCOc1ccccc1,1.452
propynyl,CC#CCOOC,1.453
2-thienyl,COOCc1cccs1,1.453
H,COOC,1.453
vinyl,C=CCOOC,1.454
4-methoxyphenyl,COOCc1ccc(OC)cc1,1.454
ethynyl,C#CCOOC,1.454
4-methylphenyl,COOCc1ccc(C)cc1,1.454
phenyl,COOCc1ccccc1,1.454
bromo,COOCBr,1.454
acetyl,COOCC(C)=O,1.454
4-fluorophenyl,COOCc1ccc(F)cc1,1.455
amino,COOCN,1.455
cyano,COOCC#N,1.455
fluoro,COOCF,1.455
4-cyanophenyl,COOCc1ccc(C#N)cc1,1.455
4-nitrophenyl,COOCc1ccc([N+](=O)[O-])cc1,1.455
propargyl,C#CCCOOC,1.456
isopropyl,COOCC(C)C,1.457
acetoxy,COOCOC(C)=O,1.457
carbamoyl,COOCC(N)=O,1.457
hydroxymethyl,COOCCO,1.457
benzyl,COOCCc1ccccc1,1.457
2-oxopropyl,COOCCC(C)=O,1.458
chloromethyl,COOCCCl,1.458
dimethylamino,COOCN(C)C,1.458
allyl,C=CCCOOC,1.459
methoxycarbonyl,COOCC(=O)OC,1.459
carboxymethyl,COOCCC(=O)O,1.459
hydroxy,COOCO,1.459
methylsulfonyl,COOCS(C)(=O)=O,1.459
nitro,COOC[N+](=O)[O-],1.461
2-hydroxyethyl,COOCCCO,1.462
silyl,COOC[SiH3],1.463
dimethylphosphino,COOCP(C)C,1.463
formyl,COOCC=O,1.464
trimethylsilyl,COOC[Si](C)(C)C,1.465
dihydroxyboryl,COOCB(O)O,1.466